Bonds broken and formed, computed (isolated molecules, 298.15 K, bond dissociation enthalpies in kJ/mol, machine-learned potential, ±2 kJ/mol)

C=CC(NC=CCCO)NC(C)=O + S -> CC(=O)NS + C=CCNC=CCCO: ΔH 75.5 kJ/mol
  broken: N-C in C=CC(NC=CCCO)NC(C)=O 325.3, S-H in S 380.5
  formed: N-S in CC(=O)NS 303.6, C-H in C=CCNC=CCCO 326.7

C=CC(NC=CCCl)C(F)(F)F + Cl -> C=CC(NC=CC(Cl)Cl)C(F)(F)F + [H][H]: ΔH 73.2 kJ/mol
  broken: C-H in C=CC(NC=CCCl)C(F)(F)F 351.5, Cl-H in Cl 431.1
  formed: C-Cl in C=CC(NC=CC(Cl)Cl)C(F)(F)F 274.0, H-H in [H][H] 435.4